## Conformers, calculated (isolated molecules, atoms numbered as in the SMILES, hydrogens last, ±0.1 kcal/mol)

### O=S(=O)([C@@H]1CCCCN1)C1(/C=N\O)CC1

conformer  shape                                                                                                                                   relative energy (kcal/mol)
1          O1-S2-C4-C5 69°; O1-S2-C10-C11 -176°; S2-C10-C11-N12 -103°; C11-N12-O13-H27 179°; S2 on C4 axial; hydrogen bond N9-H···O13 2.22 Å       0.00
2          O1-S2-C4-C5 173°; O1-S2-C10-C11 48°; S2-C10-C11-N12 99°; C11-N12-O13-H27 179°; S2 on C4 axial                                           0.67
3          O1-S2-C4-C5 164°; O1-S2-C10-C11 161°; S2-C10-C11-N12 124°; C11-N12-O13-H27 -180°; S2 on C4 equatorial                                   2.10
4          O1-S2-C4-C5 -75°; O1-S2-C10-C11 162°; S2-C10-C11-N12 117°; C11-N12-O13-H27 -179°; S2 on C4 equatorial; hydrogen bond N9-H···O13 2.13 Å  3.32
5          O1-S2-C4-C5 74°; O1-S2-C10-C11 -174°; S2-C10-C11-N12 -99°; C11-N12-O13-H27 -177°                                                        5.69

### CC(C)[C@@H](Br)CCCO

conformer  shape                                                                                          relative energy (kcal/mol)
1          C1-C2-C4-Br5 -65°; C2-C4-C6-C7 167°; C4-C6-C7-C8 -179°; C6-C7-C8-O9 62°; C7-C8-O9-H24 179°     0.00
2          C1-C2-C4-Br5 -64°; C2-C4-C6-C7 175°; C4-C6-C7-C8 -63°; C6-C7-C8-O9 67°; C7-C8-O9-H24 50°       0.38
3          C1-C2-C4-Br5 63°; C2-C4-C6-C7 168°; C4-C6-C7-C8 -180°; C6-C7-C8-O9 -61°; C7-C8-O9-H24 -63°     0.41
4          C1-C2-C4-Br5 -176°; C2-C4-C6-C7 -179°; C4-C6-C7-C8 -52°; C6-C7-C8-O9 -54°; C7-C8-O9-H24 -177°  0.56
5          C1-C2-C4-Br5 62°; C2-C4-C6-C7 168°; C4-C6-C7-C8 -175°; C6-C7-C8-O9 -62°; C7-C8-O9-H24 -179°    0.68

### N#Cc1ccc(-c2cccc(/C=C/CCl)c2)cc1

conformer  shape                                                           relative energy (kcal/mol)
1          C5-C6-C7-C8 141°; C10-C11-C12-C13 166°; C12-C13-C14-Cl15 -117°  0.00
2          C5-C6-C7-C8 38°; C10-C11-C12-C13 167°; C12-C13-C14-Cl15 116°    0.07
3          C5-C6-C7-C8 37°; C10-C11-C12-C13 13°; C12-C13-C14-Cl15 117°     0.08
4          C5-C6-C7-C8 -142°; C10-C11-C12-C13 -10°; C12-C13-C14-Cl15 116°  0.11
5          C5-C6-C7-C8 -141°; C10-C11-C12-C13 18°; C12-C13-C14-Cl15 0°     0.82